## Reaction enthalpies from bond strengths, computed (gas phase, 298.15 K, bond dissociation enthalpies in kJ/mol, ±2 kJ/mol)

CSc1ccc(S)nn1 + water, O → Oc1ccc(S)nn1 + methanethiol, CS: ΔH 13 kJ/mol
  broken: C-S in CSc1ccc(S)nn1 360, O-H in water, O 496
  formed: C-O in Oc1ccc(S)nn1 483, S-H in methanethiol, CS 360

Cc1ccc(Br)nn1 + hydrogen sulfide, S → methanethiol, CS + Brc1cccnn1: ΔH 40 kJ/mol
  broken: C-C in Cc1ccc(Br)nn1 429, S-H in hydrogen sulfide, S 380
  formed: C-S in methanethiol, CS 311, C-H in Brc1cccnn1 458

Cc1ccc(Cl)nn1 + methane, C → ethane, CC + Clc1cccnn1: ΔH 32 kJ/mol
  broken: C-C in Cc1ccc(Cl)nn1 430, C-H in methane, C 438
  formed: C-C in ethane, CC 377, C-H in Clc1cccnn1 459

Cc1ccc(N)nn1 + hydrogen chloride, Cl → chloromethane, CCl + Nc1cccnn1: ΔH 49 kJ/mol
  broken: C-C in Cc1ccc(N)nn1 426, Cl-H in hydrogen chloride, Cl 431
  formed: C-Cl in chloromethane, CCl 350, C-H in Nc1cccnn1 458

Cc1ccc(S)nn1 + hydrogen chloride, Cl → Cc1cc(Cl)c(S)nn1 + hydrogen, [H][H]: ΔH 67 kJ/mol
  broken: C-H in Cc1ccc(S)nn1 466, Cl-H in hydrogen chloride, Cl 431
  formed: C-Cl in Cc1cc(Cl)c(S)nn1 395, H-H in hydrogen, [H][H] 435

Fc1ccc(Br)nn1 + hydrogen bromide, Br → bromine, BrBr + Fc1cccnn1: ΔH 37 kJ/mol
  broken: Br-C in Fc1ccc(Br)nn1 325, Br-H in hydrogen bromide, Br 365
  formed: Br-Br in bromine, BrBr 192, C-H in Fc1cccnn1 461

Fc1ccc(Cl)nn1 + chloromethane, CCl → fluoromethane, CF + Clc1ccc(Cl)nn1: ΔH 24 kJ/mol
  broken: F-C in Fc1ccc(Cl)nn1 524, C-Cl in chloromethane, CCl 350
  formed: F-C in fluoromethane, CF 461, C-Cl in Clc1ccc(Cl)nn1 389

N#Cc1ccc(F)nn1 + methane, C → fluoromethane, CF + N#Cc1cccnn1: ΔH 43 kJ/mol
  broken: F-C in N#Cc1ccc(F)nn1 526, C-H in methane, C 438
  formed: F-C in fluoromethane, CF 461, C-H in N#Cc1cccnn1 460